## Acidities, calculated (isolated molecules, 298.15 K, ±0.019 eV)

### NC1CC1CO

| ion formed | atom | deprotonation enthalpy (eV) |
| --- | --- | --- |
| NC1CC1C[O-] | O | 16.319 |
| [NH-]C1CC1CO | N | 16.388 |

### CC(=O)OCSCS

| ion formed | atom | deprotonation enthalpy (eV) |
| --- | --- | --- |
| CC(=O)OCSC[S-] | S | 14.841 |
| [CH2-]C(=O)OCSCS | C | 15.505 |